**Computed effects of one substituent (gas phase, 298.15 K, from a machine-learned potential, ±3 kJ/mol)**

Bond dissociation enthalpy:

substituent: molecule; product; bond dissociation enthalpy (kJ/mol)
- ethyl: CCC(COC)OC(C)=O; CCC(COC)O[C]=O + [CH3]; 391
- phenyl: COCC(OC(C)=O)c1ccccc1; COCC(O[C]=O)c1ccccc1 + [CH3]; 394
- acetoxy: COCC(OC(C)=O)OC(C)=O; COCC(O[C]=O)OC(C)=O + [CH3]; 396
- hydroxy: COCC(O)OC(C)=O; COCC(O)O[C]=O + [CH3]; 397
- trifluoromethyl: COCC(OC(C)=O)C(F)(F)F; COCC(O[C]=O)C(F)(F)F + [CH3]; 401

- ethyl: CCCc1cccc(P(=O)(OC)OC)c1; CCCc1[c]ccc(P(=O)(OC)OC)c1 + [H]; 470
- carboxy: COP(=O)(OC)c1cccc(CC(=O)O)c1; COP(=O)(OC)c1cc[c]c(CC(=O)O)c1 + [H]; 471
- methoxycarbonyl: COC(=O)Cc1cccc(P(=O)(OC)OC)c1; COC(=O)Cc1[c]ccc(P(=O)(OC)OC)c1 + [H]; 472
- acetyl: COP(=O)(OC)c1cccc(CC(C)=O)c1; COP(=O)(OC)c1cc[c]c(CC(C)=O)c1 + [H]; 472
- cyano: COP(=O)(OC)c1cccc(CC#N)c1; COP(=O)(OC)c1cc[c]c(CC#N)c1 + [H]; 476

Oxime formation with NO:

substituent: molecule; product; reaction enthalpy (kJ/mol)
- H: CSC(=O)CC=O; CSC(=O)CC=NO + O; -56
- tert-butyl: CSC(=O)CC(=O)C(C)(C)C; CSC(=O)CC(=NO)C(C)(C)C + O; -51
- 2-furyl: CSC(=O)CC(=O)c1ccco1; CSC(=O)CC(=NO)c1ccco1 + O; -50
- isopropenyl: C=C(C)C(=O)CC(=O)SC; C=C(C)C(CC(=O)SC)=NO + O; -50
- methyl: CSC(=O)CC(C)=O; CSC(=O)CC(C)=NO + O; -47